# Bond dissociation enthalpies, calculated (gas phase, 298.15 K, some bonds left out, ±0.03 eV)

## CN(COc1nc[nH]n1)c1cccc(C#N)c1

bond: radicals formed, bond dissociation enthalpy (eV)
C-O: [CH2]N(C)c1cccc(C#N)c1 + [O]c1nc[nH]n1, 2.823
C-N: [CH3] + N#Cc1cccc([N]COc2nc[nH]n2)c1, 3.291
C-N: C[N]c1cccc(C#N)c1 + [CH2]Oc1nc[nH]n1, 3.331
C-H: [CH2]N(COc1nc[nH]n1)c1cccc(C#N)c1 + [H], 4.064
C-H: CN([CH]Oc1nc[nH]n1)c1cccc(C#N)c1 + [H], 4.169
N-H: CN(COC1=N[N]C=N1)c1cccc(C#N)c1 + [H], 4.284
C-N: C[N]COc1nc[nH]n1 + N#Cc1c[c]ccc1, 4.320
C-O: CN(C[O])c1cccc(C#N)c1 + [c]1nc[nH]n1, 4.872
C-H: CN(COc1nc[nH]n1)c1[c]ccc(C#N)c1 + [H], 4.886
C-H: CN(COc1nc[nH]n1)c1c[c]cc(C#N)c1 + [H], 4.901
C-H: CN(COc1nc[nH]n1)c1[c]c(C#N)ccc1 + [H], 4.921
C-H: CN(COc1nc[nH]n1)c1cc[c]c(C#N)c1 + [H], 5.008
C-H: CN(COc1n[c][nH]n1)c1cccc(C#N)c1 + [H], 5.137
C-C: CN(COc1nc[nH]n1)c1c[c]ccc1 + [C]#N, 5.828

## CN(CS(N)(=O)=O)c1ccccn1

C-S: [CH2]N(C)c1ccccn1 + N[S](=O)=O, 2.913
N-S: CN(C[S](=O)=O)c1ccccn1 + [NH2], 3.209
C-N: [CH3] + NS(=O)(=O)C[N]c1ccccn1, 3.369
C-N: C[N]c1ccccn1 + [CH2]S(N)(=O)=O, 3.454
C-H: [CH2]N(CS(N)(=O)=O)c1ccccn1 + [H], 4.046
C-H: CN([CH]S(N)(=O)=O)c1ccccn1 + [H], 4.097
C-N: C[N]CS(N)(=O)=O + [c]1ccccn1, 4.313
N-H: CN(CS([NH])(=O)=O)c1ccccn1 + [H], 4.618
C-H: CN(CS(N)(=O)=O)c1ccc[c]n1 + [H], 4.662
C-H: CN(CS(N)(=O)=O)c1c[c]ccn1 + [H], 4.867
C-H: CN(CS(N)(=O)=O)c1[c]cccn1 + [H], 4.874
C-H: CN(CS(N)(=O)=O)c1cc[c]cn1 + [H], 4.994

## CN(CS)c1nc(OC(F)(F)F)nc(NN)c1Nc1ccn[nH]1

N-N: CN(CS)c1nc(OC(F)(F)F)nc([NH])c1Nc1ccn[nH]1 + [NH2], 2.347
C-N: C[N]c1nc(OC(F)(F)F)nc(NN)c1Nc1ccn[nH]1 + [CH2]S, 2.779
C-S: [CH2]N(C)c1nc(OC(F)(F)F)nc(NN)c1Nc1ccn[nH]1 + [SH], 2.936
C-N: [CH3] + NNc1nc(OC(F)(F)F)nc([N]CS)c1Nc1ccn[nH]1, 2.943
N-H: CN(CS)c1nc(OC(F)(F)F)nc([N]N)c1Nc1ccn[nH]1 + [H], 3.221
N-H: CN(CS)c1nc(OC(F)(F)F)nc(NN)c1[N]c1ccn[nH]1 + [H], 3.311
C-N: CN(CS)c1[c]c(NN)nc(OC(F)(F)F)n1 + [NH]c1ccn[nH]1, 3.456
N-H: CN(CS)c1nc(OC(F)(F)F)nc(N[NH])c1Nc1ccn[nH]1 + [H], 3.518
C-O: CN(CS)c1nc([O])nc(NN)c1Nc1ccn[nH]1 + F[C](F)F, 3.589
S-H: CN(C[S])c1nc(OC(F)(F)F)nc(NN)c1Nc1ccn[nH]1 + [H], 3.803
C-N: CN(CS)c1nc(OC(F)(F)F)nc(NN)c1[NH] + [c]1ccn[nH]1, 3.850
C-N: CN(CS)c1nc(OC(F)(F)F)n[c]c1Nc1ccn[nH]1 + [NH]N, 3.886
N-H: CN(CS)c1nc(OC(F)(F)F)nc(NN)c1NC1=CC=N[N]1 + [H], 3.914
C-H: CN([CH]S)c1nc(OC(F)(F)F)nc(NN)c1Nc1ccn[nH]1 + [H], 3.945
C-H: [CH2]N(CS)c1nc(OC(F)(F)F)nc(NN)c1Nc1ccn[nH]1 + [H], 4.086
C-N: C[N]CS + NNc1nc(OC(F)(F)F)n[c]c1Nc1ccn[nH]1, 4.368
C-O: CN(CS)c1n[c]nc(NN)c1Nc1ccn[nH]1 + [O]C(F)(F)F, 4.897
C-H: CN(CS)c1nc(OC(F)(F)F)nc(NN)c1Nc1c[c]n[nH]1 + [H], 5.075
C-H: CN(CS)c1nc(OC(F)(F)F)nc(NN)c1Nc1[c]cn[nH]1 + [H], 5.267
C-F: CN(CS)c1nc(O[C](F)F)nc(NN)c1Nc1ccn[nH]1 + [F], 5.543

## CN(CSC(C#N)P(C)CC(O)C1CCCC1)c1nccnn1

C-P: CN(CS[CH]C#N)c1nccnn1 + C[P]CC(O)C1CCCC1, 2.585
C-S: CN(C[S])c1nccnn1 + CP([CH]C#N)CC(O)C1CCCC1, 2.670
C-S: [CH2]N(C)c1nccnn1 + CP(CC(O)C1CCCC1)C([S])C#N, 2.924
C-P: CN(CSC(C#N)[P]CC(O)C1CCCC1)c1nccnn1 + [CH3], 3.237
C-P: C[P]C(C#N)SCN(C)c1nccnn1 + [CH2]C(O)C1CCCC1, 3.238
C-H: CN(CS[C](C#N)P(C)CC(O)C1CCCC1)c1nccnn1 + [H], 3.447
C-C: CN(CSC(C#N)P(C)C[CH]O)c1nccnn1 + [CH]1CCCC1, 3.501
C-N: C[N]c1nccnn1 + [CH2]SC(C#N)P(C)CC(O)C1CCCC1, 3.506
C-N: [CH3] + CP(CC(O)C1CCCC1)C(C#N)SC[N]c1nccnn1, 3.613
C-C: [CH2]P(C)C(C#N)SCN(C)c1nccnn1 + O[CH]C1CCCC1, 3.669
C-H: [CH2]N(CSC(C#N)P(C)CC(O)C1CCCC1)c1nccnn1 + [H], 3.813
C-H: CN([CH]SC(C#N)P(C)CC(O)C1CCCC1)c1nccnn1 + [H], 3.881
C-H: CN(CSC(C#N)P(C)C[C](O)C1CCCC1)c1nccnn1 + [H], 3.968
C-H: CN(CSC(C#N)P(C)[CH]C(O)C1CCCC1)c1nccnn1 + [H], 4.055
C-H: CN(CSC(C#N)P(C)CC(O)[C]1CCCC1)c1nccnn1 + [H], 4.061
C-O: CN(CSC(C#N)P(C)C[CH]C1CCCC1)c1nccnn1 + [OH], 4.096
C-H: CN(CSC(C#N)P(C)CC(O)C1[CH]CCC1)c1nccnn1 + [H], 4.158
C-H: CN(CSC(C#N)P(C)CC(O)C1C[CH]CC1)c1nccnn1 + [H], 4.175
C-H: [CH2]P(CC(O)C1CCCC1)C(C#N)SCN(C)c1nccnn1 + [H], 4.237
C-H: CN(CSC(C#N)P(C)CC(O)C1CCCC1)c1n[c]cnn1 + [H], 4.505
O-H: CN(CSC(C#N)P(C)CC([O])C1CCCC1)c1nccnn1 + [H], 4.580
C-N: C[N]CSC(C#N)P(C)CC(O)C1CCCC1 + [c]1nccnn1, 4.601
C-C: CN(CS[CH]P(C)CC(O)C1CCCC1)c1nccnn1 + [C]#N, 4.628
C-H: CN(CSC(C#N)P(C)CC(O)C1CCCC1)c1nc[c]nn1 + [H], 4.799

## CN(C[N+](=O)[O-])C1CCCC1C(F)(F)F

C-N: [CH2]N(C)C1CCCC1C(F)(F)F + O=[N+][O-], 2.461
C-N: C[N]C1CCCC1C(F)(F)F + [CH2][N+](=O)[O-], 3.508
C-N: C[N]C[N+](=O)[O-] + FC(F)(F)C1[CH]CCC1, 3.526
C-N: [CH3] + O=[N+]([O-])C[N]C1CCCC1C(F)(F)F, 3.580
C-H: CN([CH][N+](=O)[O-])C1CCCC1C(F)(F)F + [H], 3.839
C-H: CN(C[N+](=O)[O-])[C]1CCCC1C(F)(F)F + [H], 3.948
C-H: [CH2]N(C[N+](=O)[O-])C1CCCC1C(F)(F)F + [H], 4.114
C-H: CN(C[N+](=O)[O-])C1[CH]CCC1C(F)(F)F + [H], 4.195
C-C: CN(C[N+](=O)[O-])C1[CH]CCC1 + F[C](F)F, 4.238
C-H: CN(C[N+](=O)[O-])C1CC[CH]C1C(F)(F)F + [H], 4.287
C-H: CN(C[N+](=O)[O-])C1C[CH]CC1C(F)(F)F + [H], 4.328
C-H: CN(C[N+](=O)[O-])C1CCC[C]1C(F)(F)F + [H], 4.346
C-F: CN(C[N+](=O)[O-])C1CCCC1[C](F)F + [F], 5.520

## CN(C[N+](=O)[O-])c1c(C(F)F)cc(O)c(OC(F)(F)F)c1Br

C-O: CN(C[N+](=O)[O-])c1c(C(F)F)cc(O)c([O])c1Br + F[C](F)F, 3.090
C-N: [CH3] + O=[N+]([O-])C[N]c1c(C(F)F)cc(O)c(OC(F)(F)F)c1Br, 3.227
C-N: C[N]c1c(C(F)F)cc(O)c(OC(F)(F)F)c1Br + [CH2][N+](=O)[O-], 3.247
C-Br: CN(C[N+](=O)[O-])c1[c]c(OC(F)(F)F)c(O)cc1C(F)F + [Br], 3.543
C-H: CN([CH][N+](=O)[O-])c1c(C(F)F)cc(O)c(OC(F)(F)F)c1Br + [H], 3.855
O-H: CN(C[N+](=O)[O-])c1c(C(F)F)cc([O])c(OC(F)(F)F)c1Br + [H], 3.924
C-H: [CH2]N(C[N+](=O)[O-])c1c(C(F)F)cc(O)c(OC(F)(F)F)c1Br + [H], 4.063
C-H: CN(C[N+](=O)[O-])c1c([C](F)F)cc(O)c(OC(F)(F)F)c1Br + [H], 4.257
C-N: C[N]C[N+](=O)[O-] + Oc1cc(C(F)F)[c]c(Br)c1OC(F)(F)F, 4.279
C-C: CN(C[N+](=O)[O-])c1[c]cc(O)c(OC(F)(F)F)c1Br + F[CH]F, 4.501
C-O: CN(C[N+](=O)[O-])c1c(Br)[c]c(O)cc1C(F)F + [O]C(F)(F)F, 4.704
C-F: CN(C[N+](=O)[O-])c1c([CH]F)cc(O)c(OC(F)(F)F)c1Br + [F], 4.733
C-O: CN(C[N+](=O)[O-])c1c(C(F)F)c[c]c(OC(F)(F)F)c1Br + [OH], 4.913
C-H: CN(C[N+](=O)[O-])c1c(C(F)F)[c]c(O)c(OC(F)(F)F)c1Br + [H], 5.077
C-F: CN(C[N+](=O)[O-])c1c(C(F)F)cc(O)c(O[C](F)F)c1Br + [F], 5.509

## CN(C[Si](C)(C)C)c1ncnnc1Cl

C-N: [CH3] + C[Si](C)(C)C[N]c1ncnnc1Cl, 3.086
C-N: C[N]c1ncnnc1Cl + [CH2][Si](C)(C)C, 3.229
C-Si: [CH2]N(C)c1ncnnc1Cl + C[Si](C)C, 3.515
C-Cl: CN(C[Si](C)(C)C)c1[c]nncn1 + [Cl], 3.626
C-H: CN([CH][Si](C)(C)C)c1ncnnc1Cl + [H], 3.816
C-H: [CH2]N(C[Si](C)(C)C)c1ncnnc1Cl + [H], 3.966
C-Si: CN(C[Si](C)C)c1ncnnc1Cl + [CH3], 4.046
C-N: C[N]C[Si](C)(C)C + Clc1[c]ncnn1, 4.083
C-H: [CH2][Si](C)(C)CN(C)c1ncnnc1Cl + [H], 4.401
C-H: CN(C[Si](C)(C)C)c1n[c]nnc1Cl + [H], 4.753